Electron affinities of radicals, calculated (gas phase, 298.15 K, ±0.6 kcal/mol)

| radical | anion | electron affinity (kcal/mol) |
| --- | --- | --- |
| CC(=O)CSc1cc(C[NH])ccn1 | CC(=O)CSc1cc(C[NH-])ccn1 | 34.8 |
| COC(=O)C1CC(C(C)C)C[CH]C1=O | COC(=O)C1CC(C(C)C)C[CH-]C1=O | 44.1 |
| CC(=O)[CH]Sc1cc(CN)ccn1 | CC(=O)[CH-]Sc1cc(CN)ccn1 | 45.0 |
| [CH2]C(=O)C(C)(C)COC | [CH2-]C(=O)C(C)(C)COC | 45.2 |
| [CH2]C(=O)CSc1cc(CN)ccn1 | [CH2-]C(=O)CSc1cc(CN)ccn1 | 46.8 |
| [O]C1COC(C2CC2)C1 | [O-]C1COC(C2CC2)C1 | 49.8 |
| C=CC1CC([O])CO1 | C=CC1CC([O-])CO1 | 51.5 |
| CN(C)c1ccc(C(=O)O)cc1[O] | CN(C)c1ccc(C(=O)O)cc1[O-] | 53.4 |
| CCc1nc(C#N)ccc1S(=O)(=O)[C]1CCCC1 | CCc1nc(C#N)ccc1S(=O)(=O)[C-]1CCCC1 | 56.5 |
| COC(=O)[C]1CC(C(C)C)CCC1=O | COC(=O)[C-]1CC(C(C)C)CCC1=O | 57.4 |
| [CH2]S(=O)(=O)CC(=O)CN[N+](=O)[O-] | [CH2-]S(=O)(=O)CC(=O)CN[N+](=O)[O-] | 68.6 |
| CS(=O)(=O)CC(=O)[CH]N[N+](=O)[O-] | CS(=O)(=O)CC(=O)[CH-]N[N+](=O)[O-] | 70.3 |
| COc1ccc(C[C](C(C)=O)C(=O)O)cc1 | COc1ccc(C[C-](C(C)=O)C(=O)O)cc1 | 73.7 |
| CN(C)c1ccc(C([O])=O)cc1O | CN(C)c1ccc(C(=O)[O-])cc1O | 82.0 |
| CS(=O)(=O)[CH]C(=O)CN[N+](=O)[O-] | CS(=O)(=O)[CH-]C(=O)CN[N+](=O)[O-] | 89.3 |
| COc1ccc(CC(C(C)=O)C([O])=O)cc1 | COc1ccc(CC(C(C)=O)C(=O)[O-])cc1 | 90.9 |